Bond strengths (calculated, gas phase, 298.15 K, machine-learned potential, ±0.6 kcal/mol):

O=Cc1cccc2ccc(-c3ccccc3)cc12:

bond: radicals formed; bond dissociation enthalpy (kcal/mol)
C-C: O=Cc1cccc2cc[c]cc12 + [c]1ccccc1; 118.3
C-H: O=Cc1c[c]cc2ccc(-c3ccccc3)cc12 + [H]; 113.3
C-H: O=Cc1[c]ccc2ccc(-c3ccccc3)cc12 + [H]; 113.2
C-H: O=Cc1cccc2[c]cc(-c3ccccc3)cc12 + [H]; 113.0
C-H: O=Cc1cc[c]c2ccc(-c3ccccc3)cc12 + [H]; 113.0
C-H: O=Cc1cccc2ccc(-c3cc[c]cc3)cc12 + [H]; 113.0
C-H: O=Cc1cccc2ccc(-c3c[c]ccc3)cc12 + [H]; 112.6
C-H: O=Cc1cccc2c[c]c(-c3ccccc3)cc12 + [H]; 112.4
C-H: O=Cc1cccc2ccc(-c3ccccc3)[c]c12 + [H]; 112.1
C-H: O=Cc1cccc2ccc(-c3[c]cccc3)cc12 + [H]; 112.1
C-C: [CH]=O + [c]1cccc2ccc(-c3ccccc3)cc12; 98.6
C-H: O=[C]c1cccc2ccc(-c3ccccc3)cc12 + [H]; 90.2

CC(=O)CC=CCF:

C-H: CC(=O)CC=[C]CF + [H]; 110.3
C-H: CC(=O)C[C]=CCF + [H]; 109.0
C-C: [CH]=CCC(C)=O + [CH2]F; 102.4
C-F: [CH2]C=CCC(C)=O + [F]; 97.5
C-H: [CH2]C(=O)CC=CCF + [H]; 96.5
C-C: [CH2]C(C)=O + [CH]=CCF; 95.6
C-H: CC(=O)CC=C[CH]F + [H]; 85.0
C-C: [CH3] + O=[C]CC=CCF; 84.7
C-H: CC(=O)[CH]C=CCF + [H]; 80.9
C-C: C[C]=O + [CH2]C=CCF; 68.7